Conformers, calculated (gas phase, atoms numbered as in the SMILES, hydrogens last, machine-learned potential, ±0.4 kJ/mol):

CC[C@H]1CCCC[C@@H]1C(=O)OC:

{"conformer": "1", "shape": "C1-C2-C3-C4 63°; C7-C8-C9-O10 -79°; C8-C9-O11-C12 -177°; C2 on C3 equatorial; C9 on C8 equatorial", "energy_above_the_lowest_kj_per_mol": 0.0}
{"conformer": "2", "shape": "C1-C2-C3-C4 -67°; C7-C8-C9-O10 -73°; C8-C9-O11-C12 -178°; C2 on C3 equatorial; C9 on C8 equatorial", "energy_above_the_lowest_kj_per_mol": 1.9}
{"conformer": "3", "shape": "C1-C2-C3-C4 63°; C7-C8-C9-O10 108°; C8-C9-O11-C12 179°; C2 on C3 equatorial; C9 on C8 equatorial", "energy_above_the_lowest_kj_per_mol": 2.1}
{"conformer": "4", "shape": "C1-C2-C3-C4 172°; C7-C8-C9-O10 -69°; C8-C9-O11-C12 -178°; C2 on C3 equatorial; C9 on C8 equatorial", "energy_above_the_lowest_kj_per_mol": 3.9}
{"conformer": "5", "shape": "C1-C2-C3-C4 168°; C7-C8-C9-O10 106°; C8-C9-O11-C12 179°; C2 on C3 equatorial; C9 on C8 equatorial", "energy_above_the_lowest_kj_per_mol": 5.5}

CC[C@H]1CCCC[C@H]1C(F)(F)F:

{"conformer": "1", "shape": "C1-C2-C3-C4 54°; C7-C8-C9-F10 174°; C2 on C3 axial; C9 on C8 equatorial", "energy_above_the_lowest_kj_per_mol": 0.0}
{"conformer": "2", "shape": "C1-C2-C3-C4 171°; C7-C8-C9-F10 -48°; C2 on C3 equatorial; C9 on C8 axial", "energy_above_the_lowest_kj_per_mol": 4.7}
{"conformer": "3", "shape": "C1-C2-C3-C4 138°; C7-C8-C9-F10 -63°; C2 on C3 axial; C9 on C8 equatorial", "energy_above_the_lowest_kj_per_mol": 5.4}
{"conformer": "4", "shape": "C1-C2-C3-C4 -40°; C7-C8-C9-F10 -165°; C2 on C3 equatorial; C9 on C8 axial", "energy_above_the_lowest_kj_per_mol": 15.0}
{"conformer": "5", "shape": "C1-C2-C3-C4 66°; C7-C8-C9-F10 73°", "energy_above_the_lowest_kj_per_mol": 24.8}

CC[C@H]1CCCC[C@@H]1C(F)(F)F:

{"conformer": "1", "shape": "C1-C2-C3-C4 -66°; C7-C8-C9-F10 167°; C2 on C3 equatorial; C9 on C8 equatorial", "energy_above_the_lowest_kj_per_mol": 0.0}
{"conformer": "2", "shape": "C1-C2-C3-C4 54°; C7-C8-C9-F10 43°; C2 on C3 equatorial; C9 on C8 equatorial", "energy_above_the_lowest_kj_per_mol": 1.0}
{"conformer": "3", "shape": "C1-C2-C3-C4 62°; C7-C8-C9-F10 57°; C2 on C3 axial; C9 on C8 axial", "energy_above_the_lowest_kj_per_mol": 5.9}
{"conformer": "4", "shape": "C1-C2-C3-C4 170°; C7-C8-C9-F10 -64°; C2 on C3 axial; C9 on C8 axial", "energy_above_the_lowest_kj_per_mol": 6.1}
{"conformer": "5", "shape": "C1-C2-C3-C4 139°; C7-C8-C9-F10 -71°; C2 on C3 equatorial; C9 on C8 equatorial", "energy_above_the_lowest_kj_per_mol": 6.3}

CC[C@H]1CCCC[C@@H]1C1CC1:

{"conformer": "1", "shape": "C1-C2-C3-C4 60°; C7-C8-C9-C10 73°; C2 on C3 equatorial; C9 on C8 equatorial", "energy_above_the_lowest_kj_per_mol": 0.0}
{"conformer": "2", "shape": "C1-C2-C3-C4 -60°; C7-C8-C9-C10 73°; C2 on C3 equatorial; C9 on C8 equatorial", "energy_above_the_lowest_kj_per_mol": 1.5}
{"conformer": "3", "shape": "C1-C2-C3-C4 144°; C7-C8-C9-C10 73°; C2 on C3 equatorial; C9 on C8 equatorial", "energy_above_the_lowest_kj_per_mol": 5.4}
{"conformer": "4", "shape": "C1-C2-C3-C4 -68°; C7-C8-C9-C10 -54°; C2 on C3 equatorial; C9 on C8 equatorial", "energy_above_the_lowest_kj_per_mol": 7.5}
{"conformer": "5", "shape": "C1-C2-C3-C4 59°; C7-C8-C9-C10 14°; C2 on C3 equatorial; C9 on C8 equatorial", "energy_above_the_lowest_kj_per_mol": 7.5}

CC[C@H]1CCCC[C@@H]1C=O:

{"conformer": "1", "shape": "C1-C2-C3-C4 62°; C7-C8-C9-O10 109°; C2 on C3 equatorial; C9 on C8 equatorial", "energy_above_the_lowest_kj_per_mol": 0.0}
{"conformer": "2", "shape": "C1-C2-C3-C4 -67°; C7-C8-C9-O10 115°; C2 on C3 equatorial; C9 on C8 equatorial", "energy_above_the_lowest_kj_per_mol": 1.4}
{"conformer": "3", "shape": "C1-C2-C3-C4 168°; C7-C8-C9-O10 101°; C2 on C3 equatorial; C9 on C8 equatorial", "energy_above_the_lowest_kj_per_mol": 4.2}
{"conformer": "4", "shape": "C1-C2-C3-C4 61°; C7-C8-C9-O10 7°; C2 on C3 axial; C9 on C8 axial", "energy_above_the_lowest_kj_per_mol": 5.1}
{"conformer": "5", "shape": "C1-C2-C3-C4 170°; C7-C8-C9-O10 6°; C2 on C3 axial; C9 on C8 axial", "energy_above_the_lowest_kj_per_mol": 5.1}

CC[C@H]1CCCC[C@H]1CN:

{"conformer": "1", "shape": "C1-C2-C3-C4 56°; C7-C8-C9-N10 179°; C8-C9-N10-H28 62°; C2 on C3 axial; C9 on C8 equatorial", "energy_above_the_lowest_kj_per_mol": 0.0}
{"conformer": "2", "shape": "C1-C2-C3-C4 57°; C7-C8-C9-N10 -68°; C8-C9-N10-H28 175°; C2 on C3 axial; C9 on C8 equatorial", "energy_above_the_lowest_kj_per_mol": 1.0}
{"conformer": "3", "shape": "C1-C2-C3-C4 144°; C7-C8-C9-N10 -171°; C8-C9-N10-H28 -69°; C2 on C3 axial; C9 on C8 equatorial", "energy_above_the_lowest_kj_per_mol": 5.7}
{"conformer": "4", "shape": "C1-C2-C3-C4 170°; C7-C8-C9-N10 -146°; C8-C9-N10-H28 56°; C2 on C3 equatorial; C9 on C8 axial", "energy_above_the_lowest_kj_per_mol": 7.5}
{"conformer": "5", "shape": "C1-C2-C3-C4 52°; C7-C8-C9-N10 43°; C8-C9-N10-H28 -65°; C2 on C3 axial; C9 on C8 equatorial", "energy_above_the_lowest_kj_per_mol": 9.9}